## Bond dissociation enthalpies of CC(C)C1CC(C(=O)O)CCC1=O (computed, isolated molecules, 298.15 K, from a machine-learned potential, ±0.6 kcal/mol)

bond: radicals formed; bond dissociation enthalpy (kcal/mol)
O-H: CC(C)C1CC(C([O])=O)CCC1=O + [H]; 109.3
C-O: CC(C)C1CC([C]=O)CCC1=O + [OH]; 109.2
C-H: [CH2]C(C)C1CC(C(=O)O)CCC1=O + [H]; 101.3
C-H: CC(C)C1CC(C(=O)O)[CH]CC1=O + [H]; 99.6
C-H: CC(C)C1[CH]C(C(=O)O)CCC1=O + [H]; 99.0
C-H: C[C](C)C1CC(C(=O)O)CCC1=O + [H]; 96.4
C-H: CC(C)C1CC(C(=O)O)C[CH]C1=O + [H]; 91.7
C-C: CC(C)C1C[CH]CCC1=O + O=[C]O; 91.5
C-H: CC(C)C1C[C](C(=O)O)CCC1=O + [H]; 91.4
C-H: CC(C)[C]1CC(C(=O)O)CCC1=O + [H]; 88.0
C-C: [CH3] + C[CH]C1CC(C(=O)O)CCC1=O; 87.7
C-C: C[CH]C + O=C1[CH]CC(C(=O)O)CC1; 78.3